# Isomers (calculated, isolated molecules, 298.15 K, machine-learned potential, ±0.015 eV)

## C14H12N2

isomer: enthalpy above the lowest of these (eV)
C=C(/C=C/c1ccncc1)c1ccncc1: 0.000
C=C(/C=C\c1ccncc1)c1ccncc1: 0.142

## C10H10

Cc1ccc(C2C=C2)cc1: 0.000
C#CC[C@@H]1CCC=C1C#C: 1.271
C#CC/C=C/C=C\C#CC: 1.703